Calculated conformers (gas phase, atoms numbered as in the SMILES, hydrogens last, machine-learned potential, ±0.4 kJ/mol)

NCCC(=O)O/N=C\Cl:

conformer	shape	ΔE (kJ/mol)
1	H10-N1-C2-C3 -74°; N1-C2-C3-C4 66°; C2-C3-C4-O5 3°; C3-C4-O6-N7 -179°; C4-O6-N7-C8 -178°	0.0
2	H10-N1-C2-C3 -61°; N1-C2-C3-C4 64°; C2-C3-C4-O5 7°; C3-C4-O6-N7 -179°; C4-O6-N7-C8 -179°	2.7
3	H10-N1-C2-C3 61°; N1-C2-C3-C4 -66°; C2-C3-C4-O5 -3°; C3-C4-O6-N7 0°; C4-O6-N7-C8 180°	5.9
4	H10-N1-C2-C3 -55°; N1-C2-C3-C4 64°; C2-C3-C4-O5 -82°; C3-C4-O6-N7 -176°; C4-O6-N7-C8 178°	6.6
5	H10-N1-C2-C3 173°; N1-C2-C3-C4 -178°; C2-C3-C4-O5 1°; C3-C4-O6-N7 178°; C4-O6-N7-C8 176°	6.9

CN(C)C[C@](N)(C#N)C(N)=O:

conformer	shape	ΔE (kJ/mol)
1	C1-N2-C4-C5 144°; N2-C4-C5-N6 176°; C4-C5-N6-H20 -90°; C4-C5-C9-N10 45°; C5-C9-N10-H22 -4°; hydrogen bond N6-H···O11 2.11 Å; hydrogen bond N10-H···N2 2.00 Å	0.0
2	C1-N2-C4-C5 92°; N2-C4-C5-N6 51°; C4-C5-N6-H20 -42°; C4-C5-C9-N10 -102°; C5-C9-N10-H22 -2°; hydrogen bond N6-H···N2 2.24 Å	0.3
3	C1-N2-C4-C5 159°; N2-C4-C5-N6 -43°; C4-C5-N6-H20 23°; C4-C5-C9-N10 -136°; C5-C9-N10-H22 -1°; hydrogen bond N6-H···N2 2.21 Å	3.3

COC(=O)N(OC=O)c1ccccc1C:

conformer	shape	ΔE (kJ/mol)
1	C1-O2-C3-O4 -1°; O2-C3-N5-O6 18°; C3-N5-O6-C7 -103°; N5-O6-C7-O8 0°; C3-N5-C9-C10 -106°	0.0
2	C1-O2-C3-O4 2°; O2-C3-N5-O6 -166°; C3-N5-O6-C7 -99°; N5-O6-C7-O8 -2°; C3-N5-C9-C10 -96°	0.9
3	C1-O2-C3-O4 -3°; O2-C3-N5-O6 166°; C3-N5-O6-C7 102°; N5-O6-C7-O8 2°; C3-N5-C9-C10 -116°	1.8
4	C1-O2-C3-O4 1°; O2-C3-N5-O6 -172°; C3-N5-O6-C7 -82°; N5-O6-C7-O8 -1°; C3-N5-C9-C10 -37°	3.8
5	C1-O2-C3-O4 1°; O2-C3-N5-O6 -160°; C3-N5-O6-C7 -91°; N5-O6-C7-O8 180°; C3-N5-C9-C10 -93°	7.2

CCCOCOC[Si](C)(C)C:

conformer	shape	ΔE (kJ/mol)
1	C1-C2-C3-O4 62°; C2-C3-O4-C5 -179°; C3-O4-C5-O6 -66°; O4-C5-O6-C7 -66°; C5-O6-C7-Si8 174°	0.0
2	C1-C2-C3-O4 -177°; C2-C3-O4-C5 -178°; C3-O4-C5-O6 67°; O4-C5-O6-C7 66°; C5-O6-C7-Si8 -174°	0.7
3	C1-C2-C3-O4 178°; C2-C3-O4-C5 87°; C3-O4-C5-O6 70°; O4-C5-O6-C7 66°; C5-O6-C7-Si8 -178°	5.1
4	C1-C2-C3-O4 63°; C2-C3-O4-C5 -178°; C3-O4-C5-O6 -73°; O4-C5-O6-C7 -82°; C5-O6-C7-Si8 72°	7.7
5	C1-C2-C3-O4 63°; C2-C3-O4-C5 -179°; C3-O4-C5-O6 64°; O4-C5-O6-C7 66°; C5-O6-C7-Si8 101°	8.2

CC(=O)Oc1ccc([N+](=O)[O-])s1:

conformer	shape	ΔE (kJ/mol)
1	C1-C2-O4-C5 180°; C2-O4-C5-C6 6°; C7-C8-N9-O10 -180°	0.0
2	C1-C2-O4-C5 -178°; C2-O4-C5-C6 -31°; C7-C8-N9-O10 180°	0.3
3	C1-C2-O4-C5 0°; C2-O4-C5-C6 -88°; C7-C8-N9-O10 -179°	18.3

C#C[C@H](CN)CCC:

conformer	shape	ΔE (kJ/mol)
1	C2-C3-C4-N5 57°; C3-C4-N5-H13 -57°; C2-C3-C6-C7 -63°; C3-C6-C7-C8 -180°	0.0
2	C2-C3-C4-N5 58°; C3-C4-N5-H13 60°; C2-C3-C6-C7 -58°; C3-C6-C7-C8 -62°	1.2
3	C2-C3-C4-N5 -59°; C3-C4-N5-H13 56°; C2-C3-C6-C7 -58°; C3-C6-C7-C8 -62°	2.9
4	C2-C3-C4-N5 61°; C3-C4-N5-H13 -58°; C2-C3-C6-C7 62°; C3-C6-C7-C8 -175°	3.5
5	C2-C3-C4-N5 -66°; C3-C4-N5-H13 -180°; C2-C3-C6-C7 -178°; C3-C6-C7-C8 175°	3.8